Enthalpies of homolysis, computed (isolated molecules, 298.15 K, some bonds left out, machine-learned potential, ±0.5 kcal/mol):

CSc1ccc(C)[nH]1:

bond,radicals formed,enthalpy of homolysis (kcal/mol)
C-S,[CH3] + Cc1ccc([S])[nH]1,54.4
N-H,CSC1=CC=C(C)[N]1 + [H],82.6
C-H,[CH2]c1ccc(SC)[nH]1 + [H],84.8
C-S,C[S] + Cc1cc[c][nH]1,92.1
C-H,[CH2]Sc1ccc(C)[nH]1 + [H],92.6
C-C,CSc1cc[c][nH]1 + [CH3],108.5
C-H,CSc1c[c]c(C)[nH]1 + [H],119.1
C-H,CSc1[c]cc(C)[nH]1 + [H],119.5

CSc1ccc(O)[nH]1:

bond,radicals formed,enthalpy of homolysis (kcal/mol)
C-S,[CH3] + Oc1ccc([S])[nH]1,52.2
O-H,CSc1ccc([O])[nH]1 + [H],63.8
N-H,CSC1=CC=C(O)[N]1 + [H],72.4
C-H,[CH2]Sc1ccc(O)[nH]1 + [H],92.0
C-S,C[S] + Oc1cc[c][nH]1,92.2
C-O,CSc1cc[c][nH]1 + [OH],112.5
C-H,CSc1[c]cc(O)[nH]1 + [H],119.5
C-H,CSc1c[c]c(O)[nH]1 + [H],120.1

Cc1ccc(Br)[nH]1:

bond,radicals formed,enthalpy of homolysis (kcal/mol)
C-H,[CH2]c1ccc(Br)[nH]1 + [H],87.0
C-Br,Cc1cc[c][nH]1 + [Br],87.1
C-C,[CH3] + Brc1cc[c][nH]1,111.5
C-H,Cc1[c]cc(Br)[nH]1 + [H],119.3
C-H,Cc1c[c]c(Br)[nH]1 + [H],120.5

Cc1ccc(Cl)[nH]1:

bond,radicals formed,enthalpy of homolysis (kcal/mol)
C-H,[CH2]c1ccc(Cl)[nH]1 + [H],86.9
C-Cl,Cc1cc[c][nH]1 + [Cl],101.8
C-C,[CH3] + Clc1cc[c][nH]1,111.5
C-H,Cc1[c]cc(Cl)[nH]1 + [H],119.4
C-H,Cc1c[c]c(Cl)[nH]1 + [H],120.6

Fc1ccc(Cl)[nH]1:

bond,radicals formed,enthalpy of homolysis (kcal/mol)
N-H,FC1=CC=C(Cl)[N]1 + [H],81.0
C-Cl,Fc1cc[c][nH]1 + [Cl],101.4
C-H,Fc1c[c]c(Cl)[nH]1 + [H],120.8
C-H,Fc1[c]cc(Cl)[nH]1 + [H],121.4
C-F,[F] + Clc1cc[c][nH]1,128.5

N#CCc1ccc[nH]1:

bond,radicals formed,enthalpy of homolysis (kcal/mol)
C-H,N#C[CH]c1ccc[nH]1 + [H],77.4
N-H,N#CCC1=CC=C[N]1 + [H],92.6
C-C,[CH2]C#N + [c]1ccc[nH]1,102.9
C-C,[C]#N + [CH2]c1ccc[nH]1,105.0
C-H,N#CCc1[c]cc[nH]1 + [H],119.5
C-H,N#CCc1c[c]c[nH]1 + [H],119.6
C-H,N#CCc1cc[c][nH]1 + [H],120.2

N#Cc1ccc(N)[nH]1:

bond,radicals formed,enthalpy of homolysis (kcal/mol)
N-H,N#CC1=CC=C(N)[N]1 + [H],79.2
N-H,N#Cc1ccc([NH])[nH]1 + [H],80.4
C-N,N#Cc1cc[c][nH]1 + [NH2],109.8
C-H,N#Cc1[c]cc(N)[nH]1 + [H],120.2
C-H,N#Cc1c[c]c(N)[nH]1 + [H],120.4
C-C,[C]#N + Nc1cc[c][nH]1,142.1